## Computed tautomers (isolated molecules, 298.15 K, machine-learned potential, ±1.4 kJ/mol)

tautomer A: tautomer B, ΔH (A to B) (kJ/mol), ΔG (A to B) (kJ/mol)
CC1=NNC(=O)C1: Cc1cc(O)n[nH]1, 1.7, 1.1
Cc1cc(O)[nH]n1: Cc1cc(O)n[nH]1, -14.6, -14.8
CC1=NN=C(O)C1: Cc1cc(O)n[nH]1, -57.2, -59.5
Cc1cc(=O)[nH][nH]1: Cc1cc(O)n[nH]1, -23.5, -25.8
CC1=NNC(=S)C1: Cc1cc(S)n[nH]1, -25.0, -29.2
Cc1cc(=S)[nH][nH]1: Cc1cc(S)n[nH]1, -44.9, -49.3
CC1=NN=C(S)C1: Cc1cc(S)n[nH]1, -65.5, -68.5
Cc1cc(S)[nH]n1: Cc1cc(S)n[nH]1, 1.2, -0.3
Fc1cc(Br)[nH]n1: Fc1cc(Br)n[nH]1, 10.9, 10.9
Fc1cc(Cl)n[nH]1: Fc1cc(Cl)[nH]n1, -9.4, -9.3